# Reaction energies, computed (gas phase, 298.15 K, ±0.7 kcal/mol)

reaction,ΔH (kcal/mol)
C#CCCOCOCC(C)(O)C#N ⇌ C#CCCOCOCC(C)=O + hydrogen cyanide (C#N),13.1
C#CCCOC(Cl)OCC(C)=O + hydrogen chloride (Cl) ⇌ C#CCCOCOCC(C)=O + chlorine (ClCl),33.8
C#CCCOCOCC(C)O ⇌ C#CCCOCOCC(C)=O + hydrogen ([H][H]),16.6
C#CCCOCOCC(C)(O)OC ⇌ C#CCCOCOCC(C)=O + methanol (CO),7.4
C#CCCOCOCCC=C ⇌ C#CCCOCOCCC#C + hydrogen ([H][H]),40.3
ethylacetylene (C#CCC) + C#CCCOCOC ⇌ C#CCCOCOCCC#C + methane (C),-5.1
propyne (C#CC) + C#CCCOCOCC ⇌ C#CCCOCOCCC#C + methane (C),-1.6
C#CCCOC(Cl)OCCC#C + hydrogen chloride (Cl) ⇌ C#CCCOCOCCC#C + chlorine (ClCl),33.1
propyne (C#CC) + CCOCOCN ⇌ C#CCCOCOCN + methane (C),-2.8
C=CCCOCOCN ⇌ C#CCCOCOCN + hydrogen ([H][H]),39.2
C#CCCOCOC(N)Cl + hydrogen chloride (Cl) ⇌ C#CCCOCOCN + chlorine (ClCl),34.0
acetylene (C#C) + CCCOCOCN ⇌ C#CCCOCOCN + methane (C),-6.2
C#CCC(Cl)OCOCS(C)(=O)=O + hydrogen chloride (Cl) ⇌ C#CCCOCOCS(C)(=O)=O + chlorine (ClCl),32.4
acetylene (C#C) + CCCOCOCS(C)(=O)=O ⇌ C#CCCOCOCS(C)(=O)=O + methane (C),-5.6
C=CCCOCOCS(C)(=O)=O ⇌ C#CCCOCOCS(C)(=O)=O + hydrogen ([H][H]),40.6
propyne (C#CC) + CCOCOCS(C)(=O)=O ⇌ C#CCCOCOCS(C)(=O)=O + methane (C),-1.1
C=CCCOCOCc1ccncc1 ⇌ C#CCCOCOCc1ccncc1 + hydrogen ([H][H]),39.6
C#CCCOCOCc1ccncc1Cl + hydrogen chloride (Cl) ⇌ C#CCCOCOCc1ccncc1 + chlorine (ClCl),28.6
ethylacetylene (C#CCC) + COCOCc1ccncc1 ⇌ C#CCCOCOCc1ccncc1 + methane (C),-6.0
C#CCCOC(Cl)OCc1ccncc1 + hydrogen chloride (Cl) ⇌ C#CCCOCOCc1ccncc1 + chlorine (ClCl),31.3
propyne (C#CC) + COCOCC1CCC1 ⇌ C#CCOCOCC1CCC1 + methane (C),-1.7
C#CCOCOCCCCC ⇌ C#CCOCOCC1CCC1 + hydrogen ([H][H]),32.7
C#CC(Cl)OCOCC1CCC1 + hydrogen chloride (Cl) ⇌ C#CCOCOCC1CCC1 + chlorine (ClCl),29.0
C=CCOCOCC1CCC1 ⇌ C#CCOCOCC1CCC1 + hydrogen ([H][H]),42.0
propyne (C#CC) + COCCOCOC ⇌ C#CCOCOCCOC + methane (C),-1.2
C=CCOCOCCOC ⇌ C#CCOCOCCOC + hydrogen ([H][H]),42.0
C#CCOC(Cl)OCCOC + hydrogen chloride (Cl) ⇌ C#CCOCOCCOC + chlorine (ClCl),32.4
acetylene (C#C) + CCOCOCCOC ⇌ C#CCOCOCCOC + methane (C),-4.7
CC(Br)(CBr)COCOCCCl ⇌ C=C(C)COCOCCCl + bromine (BrBr),29.5
CC(C)(Cl)COCOCCCl ⇌ C=C(C)COCOCCCl + hydrogen chloride (Cl),18.9
C=CCOCOCCCl + ethane (CC) ⇌ C=C(C)COCOCCCl + methane (C),-6.3
CC(CBr)COCOCCCl ⇌ C=C(C)COCOCCCl + hydrogen bromide (Br),17.6
C=CCCOCOCN + acetic acid (CC(=O)O) ⇌ C=CCCOCOCNC(C)=O + water (O),-4.1
CCCCOCOCNC(C)=O ⇌ C=CCCOCOCNC(C)=O + hydrogen ([H][H]),28.7
C=CCCOC(Cl)OCNC(C)=O + hydrogen chloride (Cl) ⇌ C=CCCOCOCNC(C)=O + chlorine (ClCl),33.5
[SiH3]COCOCCCCBr ⇌ C=CCCOCOC[SiH3] + hydrogen bromide (Br),17.4
C=CCCOCOC([SiH3])Cl + hydrogen chloride (Cl) ⇌ C=CCCOCOC[SiH3] + chlorine (ClCl),32.0
OCCCCOCOC[SiH3] ⇌ C=CCCOCOC[SiH3] + water (O),8.7
CC(O)CCOCOC[SiH3] ⇌ C=CCCOCOC[SiH3] + water (O),9.3
C=CCCOC(Cl)OCc1ccccc1 + hydrogen chloride (Cl) ⇌ C=CCCOCOCc1ccccc1 + chlorine (ClCl),33.2
C=CCCOCOCc1cccc(Cl)c1 + hydrogen chloride (Cl) ⇌ C=CCCOCOCc1ccccc1 + chlorine (ClCl),30.0
C=CCCOCOC + toluene (Cc1ccccc1) ⇌ C=CCCOCOCc1ccccc1 + methane (C),-4.7
C=CCCOCOCc1ccccc1Cl + hydrogen chloride (Cl) ⇌ C=CCCOCOCc1ccccc1 + chlorine (ClCl),29.2
OCCCOCOCC(F)F ⇌ C=CCOCOCC(F)F + water (O),11.0
CC(Br)COCOCC(F)F ⇌ C=CCOCOCC(F)F + hydrogen bromide (Br),20.1
CC(Cl)COCOCC(F)F ⇌ C=CCOCOCC(F)F + hydrogen chloride (Cl),18.0
FC(F)COCOCCCBr ⇌ C=CCOCOCC(F)F + hydrogen bromide (Br),17.3